A relaxed molecule, calculated positions (Å). Atoms in the order of the SMILES, hydrogens last

atom x y z
C1 1.649 3.387 1.565
C2 2.143 2.607 0.605
C3 1.756 1.178 0.389
C4 1.097 0.958 -0.981
Si5 0.604 -0.823 -1.287
C6 -0.651 -1.389 -0.031
C7 -1.424 -2.722 -0.254
C8 -2.686 -2.037 0.312
C9 -2.035 -0.673 0.006
H10 0.931 3.005 2.281
H11 1.946 4.421 1.663
H12 2.857 3.022 -0.100
H13 2.645 0.544 0.463
H14 1.079 0.868 1.187
H15 0.210 1.592 -1.062
H16 1.777 1.282 -1.774
H17 1.813 -1.680 -1.236
H18 -0.002 -0.955 -2.634
H19 -0.223 -1.391 0.975
H20 -1.537 -2.941 -1.316
H21 -1.053 -3.610 0.252
H22 -2.764 -2.197 1.387
H23 -3.644 -2.264 -0.152
H24 -2.167 0.132 0.725
H25 -2.320 -0.313 -0.984

Bonds of each atom but hydrogen, with their lengths:
C1: C2 1.332, H10 1.084, H11 1.080
C2: C1 1.332, C3 1.496, H12 1.086
C3: C2 1.496, C4 1.536, H13 1.094, H14 1.091
C4: C3 1.536, Si5 1.873, H15 1.093, H16 1.094
Si5: C4 1.873, C6 1.864, H17 1.483, H18 1.483
C6: Si5 1.864, C7 1.557, C9 1.559, H19 1.093
C7: C6 1.557, C8 1.543, H20 1.090, H21 1.087
C8: C7 1.543, C9 1.542, H22 1.090, H23 1.088
C9: C6 1.559, C8 1.542, H24 1.087, H25 1.091

Double bond: C1=C2

SMILES: C=CCC[SiH2]C1CCC1